Conformers (calculated, isolated molecules, atoms numbered as in the SMILES, hydrogens last, machine-learned potential, ±0.004 eV)

CCO[C@@H](CO)[C@@]1(C#Cc2c[nH]cn2)NCC[C@H]1C(=O)OC:

| conformer | shape | energy above the lowest (eV) |
| --- | --- | --- |
| 1 | C1-C2-O3-C4 169°; C2-O3-C4-C5 62°; O3-C4-C5-O6 49°; C4-C5-O6-H31 56°; O3-C4-C7-C8 164°; hydrogen bond O6-H···N15 1.98 Å | 0.000 |
| 2 | C1-C2-O3-C4 168°; C2-O3-C4-C5 65°; O3-C4-C5-O6 51°; C4-C5-O6-H31 53°; O3-C4-C7-C8 165°; hydrogen bond O6-H···N15 1.96 Å | 0.006 |
| 3 | C1-C2-O3-C4 -107°; C2-O3-C4-C5 62°; O3-C4-C5-O6 56°; C4-C5-O6-H31 43°; O3-C4-C7-C8 -176°; hydrogen bond O6-H···N15 2.01 Å | 0.035 |
| 4 | C1-C2-O3-C4 -179°; C2-O3-C4-C5 70°; O3-C4-C5-O6 -104°; C4-C5-O6-H31 -69°; O3-C4-C7-C8 -64°; hydrogen bond O6-H···O20 2.11 Å | 0.115 |
| 5 | C1-C2-O3-C4 78°; C2-O3-C4-C5 70°; O3-C4-C5-O6 -105°; C4-C5-O6-H31 -68°; O3-C4-C7-C8 -64°; hydrogen bond O6-H···O20 2.10 Å | 0.171 |

CCO[C@@H](CO)[C@]1(C#Cc2c[nH]cn2)NCC[C@@H]1C(=O)OC:

| conformer | shape | energy above the lowest (eV) |
| --- | --- | --- |
| 1 | C1-C2-O3-C4 173°; C2-O3-C4-C5 83°; O3-C4-C5-O6 -174°; C4-C5-O6-H31 -52°; O3-C4-C7-C8 -67°; hydrogen bond O6-H···N15 2.05 Å | 0.000 |
| 2 | C1-C2-O3-C4 173°; C2-O3-C4-C5 87°; O3-C4-C5-O6 -173°; C4-C5-O6-H31 -55°; O3-C4-C7-C8 -65°; hydrogen bond O6-H···N15 2.05 Å | 0.019 |
| 3 | C1-C2-O3-C4 53°; C2-O3-C4-C5 69°; O3-C4-C5-O6 -167°; C4-C5-O6-H31 -55°; O3-C4-C7-C8 -58°; hydrogen bond O6-H···N15 1.96 Å | 0.050 |
| 4 | C1-C2-O3-C4 168°; C2-O3-C4-C5 106°; O3-C4-C5-O6 -56°; C4-C5-O6-H31 68°; O3-C4-C7-C8 -68° | 0.100 |
| 5 | C1-C2-O3-C4 -71°; C2-O3-C4-C5 96°; O3-C4-C5-O6 -163°; C4-C5-O6-H31 -58°; O3-C4-C7-C8 -58°; hydrogen bond O6-H···N15 1.98 Å | 0.167 |